Computed electron affinities of radicals (gas phase, 298.15 K, machine-learned potential, ±0.5 kcal/mol):

| radical | anion | electron affinity (kcal/mol) |
| --- | --- | --- |
| CC(C)CC[CH]C(=O)O | CC(C)CC[CH-]C(=O)O | 38.7 |
| CC(C)CCCC([O])=O | CC(C)CCCC(=O)[O-] | 78.7 |
| CC(C)CCCC[NH] | CC(C)CCCC[NH-] | 17.4 |
| CC(C)CCC[S] | CC(C)CCC[S-] | 47.6 |